# Bond strengths, calculated (gas phase, 298.15 K, machine-learned potential, ±0.02 eV)

## CC(=O)CC(N)(O)CC#N

bond	radicals formed	bond dissociation enthalpy (eV)
C-C	[CH2]C(N)(O)CC(C)=O + [C]#N	5.309
O-H	CC(=O)CC(N)([O])CC#N + hydrogen atom, [H]	4.739
N-H	CC(=O)CC([NH])(O)CC#N + hydrogen atom, [H]	4.496
C-H	[CH2]C(=O)CC(N)(O)CC#N + hydrogen atom, [H]	4.184
C-O	CC(=O)C[C](N)CC#N + hydroxyl radical, [OH]	4.177
C-H	CC(=O)[CH]C(N)(O)CC#N + hydrogen atom, [H]	4.135
C-H	CC(=O)CC(N)(O)[CH]C#N + hydrogen atom, [H]	4.104
C-N	CC(=O)C[C](O)CC#N + amino radical, [NH2]	3.811
C-C	methyl radical, [CH3] + N#CCC(N)(O)C[C]=O	3.786
C-C	acetyl radical, C[C]=O + [CH2]C(N)(O)CC#N	3.773
C-C	[CH2]C(C)=O + N#CC[C](N)O	3.613
C-C	CC(=O)C[C](N)O + [CH2]C#N	3.460

## CC(=O)CC(N)(O)CN(C)C

bond	radicals formed	bond dissociation enthalpy (eV)
O-H	CC(=O)CC(N)([O])CN(C)C + hydrogen atom, [H]	4.695
N-H	CC(=O)CC([NH])(O)CN(C)C + hydrogen atom, [H]	4.441
C-H	[CH2]C(=O)CC(N)(O)CN(C)C + hydrogen atom, [H]	4.185
C-H	CC(=O)[CH]C(N)(O)CN(C)C + hydrogen atom, [H]	4.098
C-O	CC(=O)C[C](N)CN(C)C + hydroxyl radical, [OH]	4.057
C-H	CC(=O)CC(N)(O)[CH]N(C)C + hydrogen atom, [H]	4.055
C-H	[CH2]N(C)CC(N)(O)CC(C)=O + hydrogen atom, [H]	3.979
C-C	acetyl radical, C[C]=O + [CH2]C(N)(O)CN(C)C	3.737
C-C	methyl radical, [CH3] + CN(C)CC(N)(O)C[C]=O	3.730
C-N	CC(=O)C[C](O)CN(C)C + amino radical, [NH2]	3.720
C-N	[CH2]C(N)(O)CC(C)=O + C[N]C	3.512
C-C	[CH2]C(C)=O + CN(C)C[C](N)O	3.454
C-C	CC(=O)C[C](N)O + [CH2]N(C)C	3.378
C-N	C[N]CC(N)(O)CC(C)=O + methyl radical, [CH3]	3.377